**Calculated enthalpies of homolysis (isolated molecules, 298.15 K, machine-learned potential, ±0.02 eV)**

OCC1CCC(CO)C1:

{"bond": "C-C", "radicals_formed": "[CH2]O + OCC1C[CH]CC1", "enthalpy_of_homolysis_ev": 3.609}
{"bond": "C-O", "radicals_formed": "hydroxyl radical, [OH] + [CH2]C1CCC(CO)C1", "enthalpy_of_homolysis_ev": 4.082}
{"bond": "C-H", "radicals_formed": "O[CH]C1CCC(CO)C1 + hydrogen atom, [H]", "enthalpy_of_homolysis_ev": 4.128}
{"bond": "C-H", "radicals_formed": "OCC1[CH]C(CO)CC1 + hydrogen atom, [H]", "enthalpy_of_homolysis_ev": 4.132}
{"bond": "C-H", "radicals_formed": "OC[C]1CCC(CO)C1 + hydrogen atom, [H]", "enthalpy_of_homolysis_ev": 4.166}
{"bond": "C-H", "radicals_formed": "OCC1[CH]CC(CO)C1 + hydrogen atom, [H]", "enthalpy_of_homolysis_ev": 4.187}
{"bond": "O-H", "radicals_formed": "[O]CC1CCC(CO)C1 + hydrogen atom, [H]", "enthalpy_of_homolysis_ev": 4.536}

SC1CCC(Cl)C1:

{"bond": "C-S", "radicals_formed": "sulfanyl radical, [SH] + ClC1C[CH]CC1", "enthalpy_of_homolysis_ev": 3.096}
{"bond": "C-Cl", "radicals_formed": "SC1C[CH]CC1 + chlorine atom, [Cl]", "enthalpy_of_homolysis_ev": 3.582}
{"bond": "S-H", "radicals_formed": "[S]C1CCC(Cl)C1 + hydrogen atom, [H]", "enthalpy_of_homolysis_ev": 3.782}
{"bond": "C-H", "radicals_formed": "S[C]1CCC(Cl)C1 + hydrogen atom, [H]", "enthalpy_of_homolysis_ev": 3.945}
{"bond": "C-H", "radicals_formed": "SC1[CH]C(Cl)CC1 + hydrogen atom, [H]", "enthalpy_of_homolysis_ev": 4.120}
{"bond": "C-H", "radicals_formed": "SC1CC[C](Cl)C1 + hydrogen atom, [H]", "enthalpy_of_homolysis_ev": 4.124}
{"bond": "C-H", "radicals_formed": "SC1C[CH]C(Cl)C1 + hydrogen atom, [H]", "enthalpy_of_homolysis_ev": 4.147}
{"bond": "C-H", "radicals_formed": "SC1[CH]CC(Cl)C1 + hydrogen atom, [H]", "enthalpy_of_homolysis_ev": 4.176}